**Conformers (computed, isolated molecules, atoms numbered as in the SMILES, hydrogens last, from a machine-learned potential, ±0.1 kcal/mol)**

**CC(C)(C)[C@]12CC[C@H]3SCCC[C@@]31CCCSCS2**

conformer: shape | relative energy (kcal/mol)
- 1: C1-C2-C5-C6 -172°; C7 on C8 equatorial; C14 on C13 axial; C5 on C13 equatorial | 0.00
- 2: C1-C2-C5-C6 70°; C7 on C8 equatorial; C14 on C13 axial; C5 on C13 equatorial | 3.71
- 3: C1-C2-C5-C6 60°; C7 on C8 equatorial; C14 on C13 axial; C5 on C13 equatorial | 4.15
- 4: C1-C2-C5-C6 -60°; C7 on C8 equatorial; C14 on C13 axial; C5 on C13 equatorial | 4.91

**CC(C)(C)[C@]12CC[C@@H]3SCCC[C@]31CCCSCS2**

- 1: C1-C2-C5-C6 50°; C7 on C8 equatorial; C14 on C13 axial; C5 on C13 equatorial | 0.00
- 2: C1-C2-C5-C6 51° | 3.05
- 3: C1-C2-C5-C6 -69°; C7 on C8 equatorial; C14 on C13 axial; C5 on C13 equatorial | 6.26
- 4: C1-C2-C5-C6 -25°; C7 on C8 equatorial; C14 on C13 axial; C5 on C13 equatorial | 6.37
- 5: C1-C2-C5-C6 -39° | 7.64

**C=C[C@H](C[C@@H](C=C)[S@](C)=O)[N+](=O)[O-]**

- 1: C1-C2-C3-C4 -119°; C2-C3-C4-C5 180°; C3-C4-C5-C6 158°; C4-C5-C6-C7 -127°; C4-C5-S8-C9 157° | 0.00
- 2: C1-C2-C3-C4 -121°; C2-C3-C4-C5 178°; C3-C4-C5-C6 79°; C4-C5-C6-C7 -127°; C4-C5-S8-C9 162° | 0.17
- 3: C1-C2-C3-C4 -2°; C2-C3-C4-C5 177°; C3-C4-C5-C6 161°; C4-C5-C6-C7 -125°; C4-C5-S8-C9 161° | 1.01
- 4: C1-C2-C3-C4 -120°; C2-C3-C4-C5 176°; C3-C4-C5-C6 155°; C4-C5-C6-C7 32°; C4-C5-S8-C9 167° | 1.15
- 5: C1-C2-C3-C4 -123°; C2-C3-C4-C5 65°; C3-C4-C5-C6 64°; C4-C5-C6-C7 34°; C4-C5-S8-C9 173° | 1.66

**C=C[C@H](C[C@@H](C=C)[S@@](C)=O)[N+](=O)[O-]**

- 1: C1-C2-C3-C4 -120°; C2-C3-C4-C5 -176°; C3-C4-C5-C6 175°; C4-C5-C6-C7 -118°; C4-C5-S8-C9 -179° | 0.00
- 2: C1-C2-C3-C4 -119°; C2-C3-C4-C5 -179°; C3-C4-C5-C6 84°; C4-C5-C6-C7 -140°; C4-C5-S8-C9 -67° | 0.44
- 3: C1-C2-C3-C4 -122°; C2-C3-C4-C5 66°; C3-C4-C5-C6 63°; C4-C5-C6-C7 -122°; C4-C5-S8-C9 178° | 0.64
- 4: C1-C2-C3-C4 116°; C2-C3-C4-C5 180°; C3-C4-C5-C6 177°; C4-C5-C6-C7 -118°; C4-C5-S8-C9 -177° | 1.02
- 5: C1-C2-C3-C4 -117°; C2-C3-C4-C5 176°; C3-C4-C5-C6 152°; C4-C5-C6-C7 -143°; C4-C5-S8-C9 -77° | 1.28